# Conformers of C=CC(=C=O)CCO, computed (gas phase, atoms numbered as in the SMILES, hydrogens last, ±0.4 kJ/mol)

conformer,shape,ΔE (kJ/mol)
1,C1-C2-C3-C4 178°; C2-C3-C6-C7 -77°; C3-C6-C7-O8 -63°; C6-C7-O8-H16 65°,0.0
2,C1-C2-C3-C4 -177°; C2-C3-C6-C7 168°; C3-C6-C7-O8 60°; C6-C7-O8-H16 -172°,3.4
3,C1-C2-C3-C4 -178°; C2-C3-C6-C7 -81°; C3-C6-C7-O8 -69°; C6-C7-O8-H16 170°,3.9
4,C1-C2-C3-C4 178°; C2-C3-C6-C7 -77°; C3-C6-C7-O8 174°; C6-C7-O8-H16 178°,4.6
5,C1-C2-C3-C4 178°; C2-C3-C6-C7 -76°; C3-C6-C7-O8 172°; C6-C7-O8-H16 66°,5.4